Computed geometry (isolated molecules, Å, at the energy minimum):

**C[C@H]1CNCC[C@H]1Cc1nnnc2c1CCC2, C13H20N4**

37
C[C@H]1CNCC[C@H]1Cc1nnnc2c1CCC2
H 2.1579 3.7478 1.9976
H -1.6167 0.2443 1.2254
C -0.1907 2.2485 2.2921
C -1.6712 -0.8463 -1.8810
H -1.1289 -2.5866 -4.2258
C 1.2196 1.8033 1.9225
H -1.8695 -0.0495 -2.6024
C 1.9972 2.9432 1.2802
H 0.2251 -1.4196 1.1429
H -1.0850 -3.9449 -3.1090
N 1.3646 -2.7082 -2.6800
C -2.2335 -2.1988 -2.3728
H -1.7877 1.5017 3.3134
C 1.1936 0.5225 1.0720
C 0.8612 -0.4607 -1.2171
C 0.3265 -0.5309 1.7701
H 1.7123 1.5336 2.8611
C -0.1938 -1.1116 -1.8180
H -2.4698 -2.8176 -1.5072
C -1.0920 -2.8594 -3.1688
H -0.7231 2.5630 1.3789
C -1.0473 0.0084 2.1394
H -3.1428 -2.0829 -2.9572
N 2.3456 -2.0352 -2.0743
H -2.0944 -0.5354 -0.9274
C 0.1297 -2.2472 -2.5479
C 0.7466 0.7738 -0.3777
N 2.1104 -0.9534 -1.3683
H -0.1352 3.1180 2.9480
H -0.2770 1.1474 -0.4217
H -1.6097 -0.7490 2.6846
N -0.8858 1.1773 2.9934
H 1.4611 3.3661 0.4295
H 0.8235 -0.8391 2.6914
H 2.9723 2.6056 0.9278
H 2.2149 0.1395 1.0085
H 1.3920 1.5319 -0.8224

Rotational constants (GHz): 0.869, 0.296, 0.250

**COC1CCN(OC)CC1, C7H15NO2**

25
COC1CCN(OC)CC1
H 2.0195 0.0417 -0.2920
H 0.0109 1.2851 -1.3106
H -0.6657 -0.5222 -3.6593
C 0.7184 -0.5754 1.3057
H -1.8119 -0.2611 0.6130
H 1.4881 -0.4908 2.0706
H -1.7355 1.4978 0.4425
O -0.6582 0.7490 2.6048
H 0.8732 1.9375 3.3404
H -0.4857 -2.2308 -3.2038
H 0.0703 -1.4226 1.5692
O 0.9249 -0.9550 -2.3845
H 0.6751 -1.4743 -4.3161
C 1.3398 -0.7813 -0.0661
N -0.0508 0.6637 1.3067
C 0.2689 -0.8286 -1.1375
H -1.4326 0.3685 -1.7530
C -1.1542 0.5816 0.3575
H 1.9157 -1.7061 -0.0804
H -0.6896 1.9709 4.1965
H -0.5033 2.8162 2.6382
C -0.2111 1.9409 3.2201
C -0.6008 0.4194 -1.0501
H -0.3639 -1.7141 -0.9746
C 0.0582 -1.3099 -3.4373

Rotational constants (GHz): 3.764, 0.654, 0.594

**[N-]=[N+]=NC(=O)c1ccc(C(=O)O)cc1, C8H5N3O3**

19
[N-]=[N+]=NC(=O)c1ccc(C(=O)O)cc1
H 1.0800 1.3867 1.4271
H 1.7575 -4.0347 -2.0172
N -0.8474 2.8189 1.5989
C -0.6373 0.8046 0.2777
C 1.7433 -2.4975 -0.9687
C 0.6688 0.6581 0.7453
O 1.1181 -3.3414 -1.8126
H -2.1941 0.0084 -0.9498
H -0.8314 -1.9410 -1.7004
N -2.1806 4.6593 2.2733
C -1.1805 -0.1297 -0.6036
O 2.8778 -2.6677 -0.6024
O -2.6257 2.1157 0.2906
C 1.4289 -0.4241 0.3283
C -1.4977 1.9435 0.6856
C 0.8857 -1.3575 -0.5521
H 2.4429 -0.5621 0.6733
N -1.5874 3.7724 1.9259
C -0.4208 -1.2119 -1.0191

Rotational constants (GHz): 2.686, 0.289, 0.261